Distorted molecules: calculated positions (Å) and forces (eV/Å, ±0.009); atoms in the order of the SMILES, hydrogens last

## CP(C)[C@@H]1CCC=C1[C@H]1CO1

Energy above the relaxed shape: 4.583 eV

Positions:
C1 2.054 0.949 -2.125
P2 0.315 0.451 -1.550
C3 0.332 -1.395 -1.703
C4 0.521 0.729 0.279
C5 1.528 -0.270 1.117
C6 0.618 -1.335 1.596
C7 -0.716 -0.645 1.834
C8 -0.824 0.474 1.126
C9 -2.061 1.263 0.726
C10 -3.202 0.706 0.148
O11 -3.214 0.768 1.525
H12 2.777 0.403 -1.653
H13 2.310 2.079 -1.954
H14 2.090 0.742 -3.157
H15 1.274 -1.848 -1.317
H16 -0.437 -1.725 -1.156
H17 0.188 -1.504 -2.570
H18 0.706 1.836 0.546
H19 2.045 0.350 1.826
H20 2.186 -0.639 0.426
H21 1.205 -1.532 2.802
H22 0.624 -2.374 1.101
H23 -1.570 -1.096 2.253
H24 -1.913 2.181 0.974
H25 -3.201 -0.254 -0.368
H26 -3.681 1.303 -0.428

Forces:
C1 -2.056 2.869 0.484
P2 0.595 1.122 0.520
C3 5.537 3.421 10.562
C4 -0.620 0.691 2.903
C5 -2.372 2.588 -2.196
C6 1.319 -1.549 5.581
C7 0.545 -0.597 -1.215
C8 0.980 -0.044 -3.309
C9 2.605 -6.125 3.196
C10 1.722 -4.422 0.055
O11 -0.514 0.354 0.171
H12 1.911 -1.509 1.331
H13 -0.858 -2.061 -0.309
H14 0.139 -0.083 -1.344
H15 -0.632 0.229 -0.520
H16 -2.958 -1.352 2.045
H17 -1.760 -2.214 -12.243
H18 0.384 -1.464 -1.032
H19 -0.022 -0.188 0.620
H20 2.117 -0.885 -1.550
H21 -2.010 -0.209 -3.158
H22 -0.159 1.851 0.528
H23 -0.655 -0.514 0.863
H24 0.339 6.121 0.283
H25 0.510 -0.376 0.639
H26 -4.085 4.344 -2.906

## c1ccc(COCOC[C@@H]2CO2)cc1

Energy above the relaxed shape: 1.673 eV

Positions:
C1 -2.438 -3.356 0.861
C2 -1.426 -3.913 0.139
C3 -0.232 -3.104 -0.049
C4 -0.176 -1.728 0.509
C5 1.027 -0.938 0.306
O6 1.141 -0.563 -1.107
C7 0.083 0.187 -1.565
O8 -0.050 1.424 -0.890
C9 0.954 2.296 -1.006
C10 0.738 3.404 -0.093
C11 1.897 4.263 0.442
O12 1.100 3.340 1.194
C13 -1.278 -1.276 1.255
C14 -2.428 -2.156 1.404
H15 -3.336 -3.999 1.056
H16 -1.463 -4.820 -0.384
H17 0.571 -3.438 -0.763
H18 0.973 -0.027 0.937
H19 1.873 -1.429 0.519
H20 0.339 0.431 -2.681
H21 -0.954 -0.337 -1.559
H22 1.080 2.582 -2.074
H23 1.903 1.796 -0.738
H24 -0.180 3.988 -0.328
H25 2.894 3.811 0.190
H26 1.740 5.358 0.583
H27 -1.230 -0.276 1.687
H28 -3.228 -1.796 2.109

Forces:
C1 -2.891 -3.792 0.051
C2 3.991 2.873 -0.982
C3 -1.333 0.840 0.018
C4 -1.789 -3.435 0.125
C5 -2.528 3.263 -1.241
O6 0.261 -0.321 0.803
C7 -0.893 0.848 -2.452
O8 -3.263 -2.533 0.585
C9 3.330 -0.446 -1.268
C10 -0.419 3.660 -2.032
C11 -0.337 -1.382 -1.492
O12 0.513 -0.169 2.793
C13 -0.264 -1.421 -0.624
C14 1.145 4.936 2.441
H15 0.807 0.653 -0.279
H16 -0.307 -1.225 -0.255
H17 -0.792 0.323 1.072
H18 0.130 -0.309 -0.429
H19 3.074 -1.873 0.618
H20 -0.364 -0.570 1.756
H21 1.788 0.877 0.448
H22 -0.096 0.445 0.452
H23 0.030 0.240 0.013
H24 0.420 -0.481 0.435
H25 -0.912 1.051 0.469
H26 0.238 -1.224 0.105
H27 -0.236 -0.300 -0.028
H28 0.699 -0.525 -1.102

## CO[C@@H](O)C(=O)Cc1cccs1

Energy above the relaxed shape: 6.695 eV

Positions:
C1 -2.838 0.659 0.754
O2 -1.595 1.202 0.235
C3 -0.979 0.724 -0.879
O4 -1.972 0.821 -2.187
C5 0.224 1.364 -1.240
O6 0.486 1.962 -2.092
C7 1.200 1.307 -0.138
C8 1.458 0.033 0.363
C9 2.247 -1.172 -0.157
C10 2.234 -2.414 0.681
C11 1.414 -2.173 1.729
S12 0.506 -0.646 1.851
H13 -3.623 0.596 0.022
H14 -2.888 1.176 1.573
H15 -2.449 -0.438 0.840
H16 -0.976 -0.359 -0.817
H17 -1.559 1.496 -2.544
H18 2.170 1.641 -0.507
H19 0.765 2.043 0.796
H20 2.746 -0.914 -0.838
H21 2.712 -3.191 0.251
H22 1.066 -3.039 2.445

Forces:
C1 3.883 -5.854 -5.466
O2 0.804 2.605 -0.363
C3 -7.903 -3.320 -2.288
O4 -0.900 -4.925 5.523
C5 -0.597 -6.158 13.255
O6 2.685 8.979 -14.822
C7 0.568 3.440 3.056
C8 0.914 -9.012 2.650
C9 -9.134 0.484 12.035
C10 -1.913 6.456 -1.322
C11 -2.081 -2.539 2.286
S12 2.699 -0.548 -2.080
H13 -0.420 0.808 -0.077
H14 -1.315 2.372 4.659
H15 -1.517 1.348 0.902
H16 0.734 -0.304 -0.117
H17 2.694 5.375 -3.479
H18 -0.238 0.816 -0.075
H19 1.344 -1.799 -2.673
H20 7.585 2.629 -10.081
H21 1.327 -2.880 -0.263
H22 0.782 2.027 -1.260

## NC(=O)/C=C/C=C\Cc1ccccc1

Energy above the relaxed shape: 10.056 eV

Positions:
N1 0.168 -4.094 3.465
C2 0.310 -3.013 2.890
O3 0.956 -2.161 3.202
C4 -0.792 -2.639 1.753
C5 -0.890 -1.321 1.416
C6 -1.513 -1.059 0.111
C7 -1.558 0.338 -0.317
C8 -0.828 1.501 0.219
C9 -0.052 1.708 -0.995
C10 1.246 0.901 -1.213
C11 2.174 1.337 -2.150
C12 1.877 2.450 -2.845
C13 1.015 3.414 -2.715
C14 0.011 2.889 -1.687
H15 -0.464 -4.853 3.075
H16 0.602 -4.668 4.339
H17 -1.424 -3.615 1.240
H18 -0.312 -0.608 1.729
H19 -2.251 -1.843 -0.188
H20 -2.514 0.305 -1.223
H21 -0.451 1.092 1.071
H22 -1.478 2.117 0.340
H23 1.377 0.099 -0.952
H24 3.028 0.792 -2.594
H25 2.644 2.883 -3.666
H26 0.756 4.230 -3.433
H27 -0.849 3.605 -1.560

Forces:
N1 -2.016 -13.030 5.098
C2 -7.333 0.512 -6.262
O3 7.571 8.540 3.176
C4 0.131 -2.892 0.513
C5 -2.615 -6.190 -4.422
C6 -1.279 4.268 1.256
C7 -5.581 -7.097 -2.074
C8 3.702 -7.927 -4.422
C9 7.481 0.717 -0.687
C10 -3.721 15.190 -5.954
C11 -0.714 -2.010 0.717
C12 6.281 3.578 -5.737
C13 -6.309 -1.063 3.081
C14 -1.878 3.969 -1.577
H15 0.885 2.017 0.153
H16 -0.411 3.235 -2.719
H17 1.669 3.238 1.174
H18 3.285 3.423 2.656
H19 0.889 1.035 -0.507
H20 3.302 1.181 2.386
H21 2.095 0.011 2.267
H22 -7.112 7.955 1.837
H23 1.930 -15.023 5.998
H24 -0.620 -0.162 1.162
H25 -0.935 -1.954 1.455
H26 0.586 -0.763 1.142
H27 0.718 -0.759 0.289

## COC1=C[C@@H]1C(F)F

Energy above the relaxed shape: 5.711 eV

Positions:
C1 -1.055 0.640 -2.048
O2 -1.086 1.115 -0.784
C3 0.166 0.212 -0.214
C4 1.203 -0.491 -0.389
C5 0.709 0.211 0.867
C6 0.374 -0.671 2.203
F7 1.341 -1.199 2.808
F8 -0.471 0.027 3.080
H9 -2.232 0.964 -2.703
H10 -1.400 -0.350 -2.559
H11 -0.230 0.965 -2.575
H12 1.845 -1.111 -0.953
H13 1.415 0.989 1.278
H14 -0.334 -1.346 1.765

Forces:
C1 -6.618 -0.422 -5.459
O2 3.457 -4.062 2.359
C3 -10.926 3.727 -12.789
C4 -0.411 -0.961 -1.108
C5 9.733 0.205 17.208
C6 -5.337 2.334 -4.141
F7 2.825 -0.870 1.624
F8 1.416 0.101 -0.244
H9 3.248 0.696 1.763
H10 1.403 0.025 2.685
H11 1.521 0.922 -1.387
H12 0.590 -0.224 -0.048
H13 -0.825 0.075 -0.623
H14 -0.076 -1.546 0.158

## O=CCC=C=Cc1ccccc1

Energy above the relaxed shape: 1.503 eV

Positions:
O1 2.105 1.853 2.853
C2 1.667 2.839 2.206
C3 1.517 2.881 0.665
C4 1.989 1.617 -0.010
C5 1.262 0.864 -0.718
C6 0.399 0.223 -1.411
C7 -0.503 -0.909 -0.941
C8 -1.392 -1.551 -1.859
C9 -2.143 -2.556 -1.414
C10 -2.113 -2.938 -0.134
C11 -1.410 -2.305 0.776
C12 -0.478 -1.241 0.380
H13 1.346 3.829 2.664
H14 0.538 3.161 0.422
H15 2.187 3.725 0.302
H16 3.031 1.202 0.265
H17 0.372 0.377 -2.559
H18 -1.346 -1.264 -2.843
H19 -2.874 -3.049 -2.177
H20 -2.899 -3.663 0.306
H21 -1.326 -2.515 1.865
H22 0.188 -0.797 1.117

Forces:
O1 -1.439 3.269 -1.879
C2 0.847 -1.873 0.657
C3 2.943 0.017 0.702
C4 3.125 0.588 2.503
C5 -0.948 -0.320 -0.557
C6 -1.942 -2.182 -3.525
C7 0.869 1.803 -1.025
C8 2.464 1.465 2.051
C9 -2.999 -1.726 -4.223
C10 -4.271 -3.562 2.572
C11 4.696 3.402 3.139
C12 -1.839 -2.254 0.869
H13 0.383 -1.095 0.121
H14 -1.509 0.222 -0.396
H15 -0.730 -0.668 0.568
H16 -1.559 1.050 -0.414
H17 0.075 -0.066 1.928
H18 -0.145 0.636 -2.153
H19 1.420 0.739 1.598
H20 1.457 0.828 -1.211
H21 -0.695 -0.323 -1.015
H22 -0.205 0.049 -0.311